Effects of one substituent, calculated (gas phase, 298.15 K, from a machine-learned potential, ±2 kJ/mol):

Bond dissociation enthalpy

substituent: molecule | product | bond dissociation enthalpy (kJ/mol)
- methoxy: COCNc1cccc(C2CC2)c1 | COC[N]c1cccc(C2CC2)c1 + [H] | 373
- ethynyl: C#CCNc1cccc(C2CC2)c1 | C#CC[N]c1cccc(C2CC2)c1 + [H] | 372
- cyclopropyl: c1cc(NCC2CC2)cc(C2CC2)c1 | c1cc([N]CC2CC2)cc(C2CC2)c1 + [H] | 372
- isopropyl: CC(C)CNc1cccc(C2CC2)c1 | CC(C)C[N]c1cccc(C2CC2)c1 + [H] | 367
- hydroxy: OCNc1cccc(C2CC2)c1 | OC[N]c1cccc(C2CC2)c1 + [H] | 375
- bromo: BrCNc1cccc(C2CC2)c1 | BrC[N]c1cccc(C2CC2)c1 + [H] | 383
- methylsulfonyl: CS(=O)(=O)CNc1cccc(C2CC2)c1 | CS(=O)(=O)C[N]c1cccc(C2CC2)c1 + [H] | 369
- acetoxy: CC(=O)OCNc1cccc(C2CC2)c1 | CC(=O)OC[N]c1cccc(C2CC2)c1 + [H] | 384
- methyl: CCNc1cccc(C2CC2)c1 | CC[N]c1cccc(C2CC2)c1 + [H] | 369
- methylthio: CSCNc1cccc(C2CC2)c1 | CSC[N]c1cccc(C2CC2)c1 + [H] | 368
- ethyl: CCCNc1cccc(C2CC2)c1 | CCC[N]c1cccc(C2CC2)c1 + [H] | 367
- H: CNc1cccc(C2CC2)c1 | C[N]c1cccc(C2CC2)c1 + [H] | 369
- amino: NCNc1cccc(C2CC2)c1 | NC[N]c1cccc(C2CC2)c1 + [H] | 371
- dimethylamino: CN(C)CNc1cccc(C2CC2)c1 | CN(C)C[N]c1cccc(C2CC2)c1 + [H] | 372
- methoxycarbonyl: COC(=O)CNc1cccc(C2CC2)c1 | COC(=O)C[N]c1cccc(C2CC2)c1 + [H] | 383
- acetamido: CC(=O)NCNc1cccc(C2CC2)c1 | CC(=O)NC[N]c1cccc(C2CC2)c1 + [H] | 371
- acetyl: CC(=O)CNc1cccc(C2CC2)c1 | CC(=O)C[N]c1cccc(C2CC2)c1 + [H] | 379
- carbamoyl: NC(=O)CNc1cccc(C2CC2)c1 | NC(=O)C[N]c1cccc(C2CC2)c1 + [H] | 375
- cyano: N#CCNc1cccc(C2CC2)c1 | N#CC[N]c1cccc(C2CC2)c1 + [H] | 370
- phenyl: c1ccc(CNc2cccc(C3CC3)c2)cc1 | c1ccc(C[N]c2cccc(C3CC3)c2)cc1 + [H] | 371

Deprotonation enthalpy

substituent: molecule | product | deprotonation enthalpy (kJ/mol)
- bromo: COC(=O)COc1cccc(Br)c1 | COC(=O)[CH-]Oc1cccc(Br)c1 | 1501
- methylsulfonyl: COC(=O)COc1cccc(S(C)(=O)=O)c1 | COC(=O)[CH-]Oc1cccc(S(C)(=O)=O)c1 | 1478
- amino: COC(=O)COc1cccc(N)c1 | COC(=O)[CH-]Oc1cccc(N)c1 | 1522
- ethynyl: C#Cc1cccc(OCC(=O)OC)c1 | C#Cc1cccc(O[CH-]C(=O)OC)c1 | 1508
- nitro: COC(=O)COc1cccc([N+](=O)[O-])c1 | COC(=O)[CH-]Oc1cccc([N+](=O)[O-])c1 | 1483
- aminomethyl: COC(=O)COc1cccc(CN)c1 | COC(=O)[CH-]Oc1cccc(CN)c1 | 1519
- H: COC(=O)COc1ccccc1 | COC(=O)[CH-]Oc1ccccc1 | 1521
- acetyl: COC(=O)COc1cccc(C(C)=O)c1 | COC(=O)[CH-]Oc1cccc(C(C)=O)c1 | 1502
- formyl: COC(=O)COc1cccc(C=O)c1 | COC(=O)[CH-]Oc1cccc(C=O)c1 | 1497
- mercapto: COC(=O)COc1cccc(S)c1 | COC(=O)[CH-]Oc1cccc(S)c1 | 1506
- methylthio: COC(=O)COc1cccc(SC)c1 | COC(=O)[CH-]Oc1cccc(SC)c1 | 1514
- methoxycarbonyl: COC(=O)COc1cccc(C(=O)OC)c1 | COC(=O)[CH-]Oc1cccc(C(=O)OC)c1 | 1506
- hydroxymethyl: COC(=O)COc1cccc(CO)c1 | COC(=O)[CH-]Oc1cccc(CO)c1 | 1512
- trifluoromethyl: COC(=O)COc1cccc(C(F)(F)F)c1 | COC(=O)[CH-]Oc1cccc(C(F)(F)F)c1 | 1495
- tert-butyl: COC(=O)COc1cccc(C(C)(C)C)c1 | COC(=O)[CH-]Oc1cccc(C(C)(C)C)c1 | 1522
- cyclopropyl: COC(=O)COc1cccc(C2CC2)c1 | COC(=O)[CH-]Oc1cccc(C2CC2)c1 | 1522
- fluoro: COC(=O)COc1cccc(F)c1 | COC(=O)[CH-]Oc1cccc(F)c1 | 1507
- chloro: COC(=O)COc1cccc(Cl)c1 | COC(=O)[CH-]Oc1cccc(Cl)c1 | 1503
- methoxy: COC(=O)COc1cccc(OC)c1 | COC(=O)[CH-]Oc1cccc(OC)c1 | 1518
- acetoxy: COC(=O)COc1cccc(OC(C)=O)c1 | COC(=O)[CH-]Oc1cccc(OC(C)=O)c1 | 1508

Hydration of the carbonyl group with O

substituent: molecule | product | reaction enthalpy (kJ/mol)
- 4-methylphenyl: Cc1ccc(CC(=O)C[SiH3])cc1 | Cc1ccc(CC(O)(O)C[SiH3])cc1 | -21
- phenyl: O=C(C[SiH3])Cc1ccccc1 | OC(O)(C[SiH3])Cc1ccccc1 | -21
- hydroxy: O=C(CO)C[SiH3] | OCC(O)(O)C[SiH3] | -22
- 4-nitrophenyl: O=C(C[SiH3])Cc1ccc([N+](=O)[O-])cc1 | O=[N+]([O-])c1ccc(CC(O)(O)C[SiH3])cc1 | -23
- 4-fluorophenyl: O=C(C[SiH3])Cc1ccc(F)cc1 | OC(O)(C[SiH3])Cc1ccc(F)cc1 | -22
- H: CC(=O)C[SiH3] | CC(O)(O)C[SiH3] | -18
- oxiranyl: O=C(C[SiH3])CC1CO1 | OC(O)(C[SiH3])CC1CO1 | -25
- acetamido: CC(=O)NCC(=O)C[SiH3] | CC(=O)NCC(O)(O)C[SiH3] | -26